Computed torsional energies of C=CC[C@@H]1COCO1 (isolated molecules, the rest relaxed at each angle, atoms numbered as in the SMILES, hydrogens last, machine-learned potential, ±0.4 kJ/mol)

{"c2_c3_c4_c5_angle_degrees": 0, "relative_energy_kj_per_mol": 18.3}
{"c2_c3_c4_c5_angle_degrees": 30, "relative_energy_kj_per_mol": 11.4}
{"c2_c3_c4_c5_angle_degrees": 60, "relative_energy_kj_per_mol": 8.7}
{"c2_c3_c4_c5_angle_degrees": 90, "relative_energy_kj_per_mol": 14.0}
{"c2_c3_c4_c5_angle_degrees": 120, "relative_energy_kj_per_mol": 20.2}
{"c2_c3_c4_c5_angle_degrees": 150, "relative_energy_kj_per_mol": 8.0}
{"c2_c3_c4_c5_angle_degrees": 180, "relative_energy_kj_per_mol": 0.0}
{"c2_c3_c4_c5_angle_degrees": 210, "relative_energy_kj_per_mol": 7.4}
{"c2_c3_c4_c5_angle_degrees": 240, "relative_energy_kj_per_mol": 12.6}
{"c2_c3_c4_c5_angle_degrees": 270, "relative_energy_kj_per_mol": 5.2}
{"c2_c3_c4_c5_angle_degrees": 300, "relative_energy_kj_per_mol": 2.0}
{"c2_c3_c4_c5_angle_degrees": 330, "relative_energy_kj_per_mol": 11.4}